Computed positions (Å), relaxed molecules. Atoms in no particular order

26
C12H12Cl2
C 0.269 -0.033 -3.484
C -0.012 0.264 3.218
C -0.688 -1.034 -3.550
Cl -0.598 2.754 0.030
H -1.035 -0.051 3.444
H 0.991 -1.712 3.078
C -1.212 -1.603 -2.396
H -1.161 -1.605 -0.258
C -0.397 1.231 0.957
H 1.444 1.191 -2.180
C 0.656 0.351 0.286
C 0.703 0.405 -2.237
H -1.953 -2.383 -2.468
H 0.964 2.007 2.399
C 1.014 -0.795 1.205
H 0.667 0.395 -4.392
H 0.466 0.451 4.180
C -0.763 -1.154 -1.160
H 1.548 -1.620 0.749
H -0.729 2.269 2.805
H -1.368 0.736 0.913
C 0.196 -0.146 -1.064
C 0.707 -0.840 2.501
Cl -1.232 -1.593 -5.096
C -0.027 1.547 2.391
H 1.546 0.968 0.130

Bonds of each atom but hydrogen, with their lengths:
C1: C3 1.386, C12 1.391, H16 1.080
C2: H5 1.094, H17 1.090, C23 1.500, C25 1.527
C3: C1 1.386, C7 1.389, Cl24 1.732
Cl4: C9 1.794
C7: C3 1.389, H13 1.078, C18 1.390
C9: Cl4 1.794, C11 1.528, H21 1.091, C25 1.514
C11: C9 1.528, C15 1.512, C22 1.510, H26 1.094
C12: C1 1.391, H10 1.082, C22 1.392
C15: C11 1.512, H19 1.083, C23 1.333
C18: C7 1.390, H8 1.084, C22 1.395
C22: C11 1.510, C12 1.392, C18 1.395
C23: C2 1.500, H6 1.083, C15 1.333
Cl24: C3 1.732
C25: C2 1.527, C9 1.514, H14 1.093, H20 1.089

Double bond: C15=C23
Aromatic bonds: C1:C3, C1:C12, C3:C7, C7:C18, C12:C22, C18:C22

SMILES: Clc1ccc([C@@H]2C=CCC[C@H]2Cl)cc1

Atoms in the order of the SMILES: Cl24, C3, C1, C12, C22, C11, C15, C23, C2, C25, C9, Cl4, C18, C7

29
C8H18NOP
H 1.321 -3.325 -1.527
C -1.624 0.106 0.413
H 0.328 0.905 2.131
H -2.541 2.593 0.604
C -1.702 0.211 1.931
C -0.339 0.177 2.605
C -0.043 1.324 -1.075
H -0.157 -2.419 -1.872
C 0.928 -2.347 -1.809
N -1.101 1.313 -0.208
H 0.629 -1.259 1.722
H -0.998 -0.740 0.137
H -2.222 1.133 2.206
H -2.292 -0.622 2.317
H -0.011 2.243 -1.651
C -2.084 2.366 -0.358
C 0.956 0.443 -1.322
H -2.623 -0.084 0.003
H 1.646 0.777 -2.090
H 1.320 -2.071 -2.789
H -0.443 0.459 3.653
H -2.881 2.078 -1.054
H 3.646 -0.309 -0.165
O 0.228 -1.117 2.594
C 3.202 -1.079 -0.794
P 1.390 -1.112 -0.529
H 3.446 -0.874 -1.838
H 3.629 -2.041 -0.512
H -1.607 3.270 -0.724

Bonds of each atom but hydrogen, with their lengths:
C2: C5 1.524, N10 1.455, H12 1.088, H18 1.096
C5: C2 1.524, C6 1.521, H13 1.094, H14 1.091
C6: H3 1.095, C5 1.521, H21 1.090, O24 1.413
C7: N10 1.368, H15 1.085, C17 1.355
C9: H1 1.091, H8 1.089, H20 1.091, P26 1.838
N10: C2 1.455, C7 1.368, C16 1.448
C16: H4 1.089, N10 1.448, H22 1.097, H29 1.086
C17: C7 1.355, H19 1.085, P26 1.799
O24: C6 1.413, H11 0.970
C25: H23 1.089, P26 1.832, H27 1.092, H28 1.090
P26: C9 1.838, C17 1.799, C25 1.832

Double bond: C7=C17

SMILES: CN(/C=C\P(C)C)CCCO

Atoms in the order of the SMILES: C16, N10, C7, C17, P26, C25, C9, C2, C5, C6, O24

17
C6H8O3
O -1.655 -0.649 1.821
H -0.900 -0.267 3.715
C -0.196 0.903 -0.927
H -0.070 -0.847 -2.157
H 0.457 1.561 -0.359
C 0.612 -0.160 -1.655
H -0.787 1.485 -1.627
C 2.226 1.005 -3.426
H 1.193 -0.730 -0.930
C -1.263 -1.100 3.121
H -0.484 -1.853 3.043
O 0.471 0.037 1.502
O -1.154 0.296 -0.051
C -0.666 -0.093 1.127
H 2.869 1.475 -4.127
H -2.161 -1.520 3.560
C 1.505 0.456 -2.632

Bonds of each atom but hydrogen, with their lengths:
O1: C10 1.431, C14 1.330
C3: H5 1.087, C6 1.521, H7 1.085, O13 1.433
C6: C3 1.521, H4 1.090, H9 1.090, C17 1.460
C8: H15 1.061, C17 1.205
C10: O1 1.431, H2 1.086, H11 1.086, H16 1.084
O12: C14 1.204
O13: C3 1.433, C14 1.333
C14: O1 1.330, O12 1.204, O13 1.333
C17: C6 1.460, C8 1.205

Double bond: O12=C14
Triple bond: C8#C17

SMILES: C#CCCOC(=O)OC

Atoms in the order of the SMILES: C8, C17, C6, C3, O13, C14, O12, O1, C10

24
C8H12O3S
O 1.350 -0.727 -1.790
H -1.605 1.736 -4.449
C -1.063 1.954 -3.541
H 1.343 0.278 1.754
C -1.178 -0.722 0.099
C -1.040 -1.455 1.208
O 2.141 0.883 -0.439
H -1.265 -1.432 3.327
H -0.836 0.124 2.641
C -0.717 0.985 -2.696
C -0.654 -0.949 2.562
H -1.432 -1.194 -0.840
H 1.026 -2.289 2.816
H 0.336 2.288 -1.365
C 1.229 0.349 -1.270
C 0.023 1.247 -1.428
H -0.955 -0.048 -2.912
H -1.190 -2.524 1.111
H -0.816 2.988 -3.343
H 1.028 -0.893 3.898
S -1.019 1.031 0.071
C 0.813 -1.222 2.878
O 1.691 -0.593 1.959
H 2.786 0.187 -0.253

Bonds of each atom but hydrogen, with their lengths:
O1: C15 1.201
C3: H2 1.080, C10 1.331, H19 1.081
C5: C6 1.336, H12 1.081, S21 1.760
C6: C5 1.336, C11 1.496, H18 1.084
O7: C15 1.344, H24 0.967
C10: C3 1.331, C16 1.491, H17 1.082
C11: C6 1.496, H8 1.092, H9 1.091, C22 1.525
C15: O1 1.201, O7 1.344, C16 1.512
C16: C10 1.491, H14 1.089, C15 1.512, S21 1.838
S21: C5 1.760, C16 1.838
C22: C11 1.525, H13 1.090, H20 1.093, O23 1.418
O23: H4 0.960, C22 1.418

Double bonds: O1=C15, C3=C10, C5=C6

SMILES: C=C[C@@H](S/C=C\CCO)C(=O)O

Atoms in the order of the SMILES: C3, C10, C16, S21, C5, C6, C11, C22, O23, C15, O1, O7

28
C10H15FO2
C -0.410 1.647 1.713
H 0.881 3.163 3.388
O -0.037 -3.282 0.079
C 2.142 -2.331 -0.080
C -1.151 0.775 0.758
C 1.598 2.651 2.747
F 2.353 3.623 2.093
C -0.897 -0.705 -1.066
C 0.704 -2.502 -0.477
H 2.789 -2.510 -0.940
C 0.914 1.783 1.752
C -1.503 0.145 -2.141
C 0.182 -1.629 -1.606
H -0.249 -2.277 -2.370
H -1.672 -1.314 -0.589
C -2.788 0.092 -2.485
H -0.823 0.824 -2.643
H 1.536 1.247 1.048
H 0.979 -1.034 -2.053
O -0.246 0.096 -0.084
H 2.295 -1.295 0.228
H -1.843 1.386 0.166
H -3.472 -0.580 -1.983
H 2.396 -3.007 0.729
H -3.186 0.707 -3.278
H -1.758 0.047 1.312
H 2.293 2.082 3.365
H -1.030 2.196 2.414

Bonds of each atom but hydrogen, with their lengths:
C1: C5 1.490, C11 1.332, H28 1.085
O3: C9 1.211
C4: C9 1.502, H10 1.091, H21 1.092, H24 1.084
C5: C1 1.490, O20 1.410, H22 1.097, H26 1.098
C6: H2 1.090, F7 1.394, C11 1.487, H27 1.090
F7: C6 1.394
C8: C12 1.498, C13 1.520, H15 1.095, O20 1.425
C9: O3 1.211, C4 1.502, C13 1.520
C11: C1 1.332, C6 1.487, H18 1.082
C12: C8 1.498, C16 1.331, H17 1.084
C13: C8 1.520, C9 1.520, H14 1.091, H19 1.090
C16: C12 1.331, H23 1.082, H25 1.080
O20: C5 1.410, C8 1.425

Double bonds: C1=C11, O3=C9, C12=C16

SMILES: C=C[C@@H](CC(C)=O)OC/C=C/CF

Atoms in the order of the SMILES: C16, C12, C8, C13, C9, C4, O3, O20, C5, C1, C11, C6, F7

21
C7H10N2O2
N 0.613 -0.440 0.314
C 1.119 -1.226 1.421
H -1.369 -3.416 1.876
H 0.158 4.516 -1.245
H -0.491 3.974 0.303
H -1.577 4.256 -1.056
H 0.409 0.537 0.443
O -0.236 -1.713 3.342
C -0.432 2.495 -1.199
O 0.494 -2.178 -1.127
C -0.303 1.354 -1.570
H 1.837 -1.945 1.028
C -0.137 -0.038 -1.974
C 0.020 -1.967 2.180
H 0.575 -0.121 -2.795
C 0.352 -0.985 -0.887
H -1.080 -0.449 -2.339
H -0.359 -3.061 0.486
H 1.611 -0.565 2.126
N -0.613 -2.911 1.451
C -0.594 3.884 -0.778

Bonds of each atom but hydrogen, with their lengths:
N1: C2 1.449, H7 1.006, C16 1.344
C2: N1 1.449, H12 1.089, C14 1.527, H19 1.084
O8: C14 1.217
C9: C11 1.207, C21 1.460
O10: C16 1.225
C11: C9 1.207, C13 1.459
C13: C11 1.459, H15 1.090, C16 1.522, H17 1.092
C14: C2 1.527, O8 1.217, N20 1.350
C16: N1 1.344, O10 1.225, C13 1.522
N20: H3 1.004, C14 1.350, H18 1.009
C21: H4 1.088, H5 1.090, H6 1.087, C9 1.460

Double bonds: O8=C14, O10=C16
Triple bond: C9#C11

SMILES: CC#CCC(=O)NCC(N)=O

Atoms in the order of the SMILES: C21, C9, C11, C13, C16, O10, N1, C2, C14, N20, O8